Relaxed molecules: computed positions (nm); atoms in the order of the SMILES, hydrogens last

atom x y z
C1 -0.0783 -0.4196 0.1133
C2 0.0178 -0.3279 0.1048
C3 -0.0029 -0.1814 0.1269
C4 0.0263 -0.1017 0.0005
C5 0.0096 0.0468 0.0176
O6 -0.0184 0.0958 0.1274
C7 0.0271 0.1314 -0.0997
C8 0.0112 0.2650 -0.0887
O9 -0.0197 0.3280 0.0247
C10 0.0271 0.3566 -0.2069
O11 0.0551 0.3172 -0.3165
O12 0.0070 0.4859 -0.1792
H13 -0.1799 -0.3920 0.1386
H14 -0.0583 -0.5242 0.0957
H15 0.1185 -0.3594 0.0792
H16 -0.1053 -0.1626 0.1590
H17 0.0622 -0.1456 0.2068
H18 0.1285 -0.1192 -0.0345
H19 -0.0385 -0.1334 -0.0816
H20 0.0519 0.0899 -0.1960
H21 -0.0268 0.2567 0.0936
H22 -0.0142 0.4938 -0.0852

Bonds of each atom but hydrogen, with their lengths:
C1: C2 0.1331, H13 0.1083, H14 0.1079
C2: C1 0.1331, C3 0.1496, H15 0.1086
C3: C2 0.1496, C4 0.1523, H16 0.1089, H17 0.1091
C4: C3 0.1523, C5 0.1504, H18 0.1094, H19 0.1093
C5: C4 0.1504, O6 0.1235, C7 0.1457
O6: C5 0.1235
C7: C5 0.1457, C8 0.1350, H20 0.1078
C8: C7 0.1350, O9 0.1334, C10 0.1504
O9: C8 0.1334, H21 0.0994
C10: C8 0.1504, O11 0.1198, O12 0.1338
O11: C10 0.1198
O12: C10 0.1338, H22 0.0967

Double bonds: C1=C2, C5=O6, C7=C8, C10=O11

SMILES: C=CCCC(=O)/C=C(\O)C(=O)O

---

atom x y z
C1 0.3112 -0.2363 -0.2482
S2 0.1564 -0.3210 -0.2126
O3 0.1847 -0.4189 -0.1053
C4 0.0763 -0.1817 -0.1378
C5 0.0378 -0.1905 -0.0101
C6 -0.0335 -0.0877 0.0661
C7 -0.0498 -0.1054 0.2038
C8 -0.1149 -0.0095 0.2801
C9 -0.1652 0.1052 0.2200
C10 -0.1512 0.1238 0.0826
C11 -0.2039 0.2487 0.0155
C12 -0.0883 0.3350 -0.0280
O13 -0.0294 0.3242 -0.1323
O14 -0.0544 0.4251 0.0663
C15 -0.0855 0.0276 0.0068
H16 0.3765 -0.3088 -0.2961
H17 0.3537 -0.2021 -0.1541
H18 0.2918 -0.1529 -0.3154
H19 0.0575 -0.0973 -0.2030
H20 0.0636 -0.2821 0.0421
H21 -0.0106 -0.1947 0.2505
H22 -0.1267 -0.0241 0.3865
H23 -0.2157 0.1802 0.2794
H24 -0.2676 0.3043 0.0840
H25 -0.2604 0.2228 -0.0737
H26 0.0229 0.4722 0.0325
H27 -0.0750 0.0436 -0.0998

Bonds of each atom but hydrogen, with their lengths:
C1: S2 0.1800, H16 0.1087, H17 0.1088, H18 0.1088
S2: C1 0.1800, O3 0.1480, C4 0.1772
O3: S2 0.1480
C4: S2 0.1772, C5 0.1337, H19 0.1083
C5: C4 0.1337, C6 0.1465, H20 0.1085
C6: C5 0.1465, C7 0.1398, C15 0.1397
C7: C6 0.1398, C8 0.1388, H21 0.1081
C8: C7 0.1388, C9 0.1389, H22 0.1080
C9: C8 0.1389, C10 0.1394, H23 0.1082
C10: C9 0.1394, C11 0.1513, C15 0.1390
C11: C10 0.1513, C12 0.1507, H24 0.1088, H25 0.1087
C12: C11 0.1507, O13 0.1203, O14 0.1348
O13: C12 0.1203
O14: C12 0.1348, H26 0.0966
C15: C6 0.1397, C10 0.1390, H27 0.1083

Double bonds: S2=O3, C4=C5, C12=O13
Aromatic bonds: C6:C7, C6:C15, C7:C8, C8:C9, C9:C10, C10:C15

SMILES: C[S@@](=O)/C=C/c1cccc(CC(=O)O)c1

---

atom x y z
C1 -0.3306 -0.0125 0.1052
S2 -0.1934 -0.1284 0.0949
C3 -0.0566 -0.0121 0.0718
C4 -0.0548 0.0543 -0.0672
C5 0.0478 -0.0259 -0.1468
C6 0.1567 -0.0558 -0.0423
C7 0.2400 0.0676 -0.0204
O8 0.2283 0.1457 0.0706
O9 0.3307 0.0849 -0.1190
C10 0.0757 -0.0917 0.0824
H11 -0.3424 0.0436 0.0128
H12 -0.4207 -0.0708 0.1226
H13 -0.3163 0.0562 0.1884
H14 -0.0633 0.0627 0.1506
H15 -0.0215 0.1577 -0.0571
H16 -0.1530 0.0552 -0.1144
H17 0.0044 -0.1206 -0.1791
H18 0.0858 0.0261 -0.2346
H19 0.2229 -0.1358 -0.0749
H20 0.3769 0.1673 -0.0989
H21 0.0551 -0.1988 0.0810
H22 0.1288 -0.0689 0.1745

Bonds of each atom but hydrogen, with their lengths:
C1: S2 0.1799, H11 0.1087, H12 0.1087, H13 0.1088
S2: C1 0.1799, C3 0.1810
C3: S2 0.1810, C4 0.1541, C10 0.1548, H14 0.1089
C4: C3 0.1541, C5 0.1526, H15 0.1091, H16 0.1090
C5: C4 0.1526, C6 0.1539, H17 0.1091, H18 0.1089
C6: C5 0.1539, C7 0.1505, C10 0.1530, H19 0.1088
C7: C6 0.1505, O8 0.1205, O9 0.1351
O8: C7 0.1205
O9: C7 0.1351, H20 0.0966
C10: C3 0.1548, C6 0.1530, H21 0.1091, H22 0.1087

Double bond: C7=O8

SMILES: CS[C@@H]1CC[C@@H](C(=O)O)C1

---

atom x y z
O1 0.0766 -0.0280 0.2271
C2 0.0913 -0.1259 0.1568
C3 0.0552 -0.1362 0.0145
C4 -0.0017 -0.0397 -0.0609
C5 -0.0383 0.0927 -0.0160
C6 -0.0961 0.1851 -0.0939
Cl7 -0.1359 0.1612 -0.2598
H8 0.1352 -0.2177 0.1995
H9 0.0771 -0.2315 -0.0318
H10 -0.0226 -0.0627 -0.1646
H11 -0.0184 0.1195 0.0867
H12 -0.1225 0.2832 -0.0578

Bonds of each atom but hydrogen, with their lengths:
O1: C2 0.1214
C2: O1 0.1214, C3 0.1472, H8 0.1104
C3: C2 0.1472, C4 0.1350, H9 0.1082
C4: C3 0.1350, C5 0.1445, H10 0.1083
C5: C4 0.1445, C6 0.1340, H11 0.1080
C6: C5 0.1340, Cl7 0.1723, H12 0.1078
Cl7: C6 0.1723

Double bonds: O1=C2, C3=C4, C5=C6

SMILES: O=C/C=C\C=C/Cl

---

atom x y z
O1 -0.2521 0.0400 0.1870
C2 -0.1391 0.0033 0.2018
O3 -0.0536 0.0573 0.2907
C4 -0.0678 -0.1042 0.1216
Cl5 -0.1845 -0.2299 0.0738
C6 -0.0008 -0.0427 0.0015
C7 0.1362 -0.0582 -0.0165
C8 0.1990 -0.0015 -0.1270
C9 0.1248 0.0709 -0.2193
C10 -0.0124 0.0867 -0.2012
C11 -0.0752 0.0303 -0.0911
H12 -0.1009 0.1298 0.3337
H13 0.0062 -0.1518 0.1852
H14 0.1937 -0.1150 0.0555
H15 0.3054 -0.0144 -0.1407
H16 0.1734 0.1148 -0.3053
H17 -0.0703 0.1430 -0.2730
H18 -0.1819 0.0417 -0.0768

Bonds of each atom but hydrogen, with their lengths:
O1: C2 0.1197
C2: O1 0.1197, O3 0.1346, C4 0.1519
O3: C2 0.1346, H12 0.0967
C4: C2 0.1519, Cl5 0.1781, C6 0.1506, H13 0.1086
Cl5: C4 0.1781
C6: C4 0.1506, C7 0.1390, C11 0.1394
C7: C6 0.1390, C8 0.1392, H14 0.1082
C8: C7 0.1392, C9 0.1388, H15 0.1081
C9: C8 0.1388, C10 0.1393, H16 0.1081
C10: C9 0.1393, C11 0.1387, H17 0.1081
C11: C6 0.1394, C10 0.1387, H18 0.1083

Double bond: O1=C2
Aromatic bonds: C6:C7, C6:C11, C7:C8, C8:C9, C9:C10, C10:C11

SMILES: O=C(O)[C@@H](Cl)c1ccccc1

---

atom x y z
O1 0.1473 -0.1318 -0.0850
C2 0.1939 -0.0252 -0.0520
O3 0.3223 -0.0128 -0.0158
C4 0.1225 0.1067 -0.0433
C5 0.1016 0.1469 0.1056
O6 -0.0378 0.1735 0.1192
C7 -0.1043 0.0952 0.0263
O8 -0.1049 -0.0395 0.0764
P9 -0.2012 -0.1470 0.0096
O10 -0.3270 -0.0920 -0.0384
O11 -0.2136 -0.2561 0.1229
O12 -0.1132 -0.2186 -0.0978
C13 -0.0198 0.1045 -0.0997
H14 0.3618 -0.1009 -0.0204
H15 0.1852 0.1801 -0.0932
H16 0.1307 0.0661 0.1729
H17 0.1553 0.2372 0.1326
H18 -0.2067 0.1300 0.0168
H19 -0.2936 -0.2427 0.1747
H20 -0.0185 -0.1962 -0.0927
H21 -0.0376 0.0236 -0.1698
H22 -0.0420 0.1990 -0.1489

Bonds of each atom but hydrogen, with their lengths:
O1: C2 0.1209
C2: O1 0.1209, O3 0.1340, C4 0.1502
O3: C2 0.1340, H14 0.0967
C4: C2 0.1502, C5 0.1556, C13 0.1531, H15 0.1087
C5: C4 0.1556, O6 0.1426, H16 0.1091, H17 0.1085
O6: C5 0.1426, C7 0.1385
C7: O6 0.1385, O8 0.1437, C13 0.1520, H18 0.1086
O8: C7 0.1437, P9 0.1590
P9: O8 0.1590, O10 0.1454, O11 0.1578, O12 0.1562
O10: P9 0.1454
O11: P9 0.1578, H19 0.0962
O12: P9 0.1562, H20 0.0974
C13: C4 0.1531, C7 0.1520, H21 0.1085, H22 0.1088

Double bonds: O1=C2, P9=O10

SMILES: O=C(O)[C@@H]1CO[C@H](OP(=O)(O)O)C1